Bond strengths (computed, isolated molecules, 298.15 K, some bonds left out, ±2 kJ/mol)

**CC(CC=O)CCO**

bond: radicals formed, bond dissociation enthalpy (kJ/mol)
C-C: C[CH]CCO + [CH2]C=O, 347.3
C-C: [CH2]C(C)CCO + [CH]=O, 358.7
C-C: [CH3] + O=CC[CH]CCO, 367.9
C-C: [CH2]C(C)CC=O + [CH2]O, 369.7
C-H: CC([CH]C=O)CCO + [H], 373.5
C-C: C[CH]CC=O + [CH2]CO, 375.9
C-H: CC(C[C]=O)CCO + [H], 377.3
C-H: CC(C[CH]O)CC=O + [H], 395.1
C-O: [CH2]CC(C)CC=O + [OH], 399.9
C-H: CC([CH]CO)CC=O + [H], 420.2
C-H: [CH2]C(CC=O)CCO + [H], 426.1
O-H: CC(CC=O)CC[O] + [H], 447.9

**CC(CC=O)C[N+](=O)[O-]**

C-N: [CH2]C(C)CC=O + O=[N+][O-], 262.8
C-C: C[CH]C[N+](=O)[O-] + [CH2]C=O, 342.7
C-C: [CH2]C(C)C[N+](=O)[O-] + [CH]=O, 352.4
C-C: [CH3] + O=CC[CH]C[N+](=O)[O-], 375.3
C-C: C[CH]CC=O + [CH2][N+](=O)[O-], 376.2
C-H: CC(C[C]=O)C[N+](=O)[O-] + [H], 377.3
C-H: CC([CH]C=O)C[N+](=O)[O-] + [H], 384.6
C-H: CC([CH][N+](=O)[O-])CC=O + [H], 406.3
C-H: C[C](CC=O)C[N+](=O)[O-] + [H], 407.1
C-H: [CH2]C(CC=O)C[N+](=O)[O-] + [H], 427.8

**CC(CC=O)N(C)C**

C-C: C[CH]N(C)C + [CH2]C=O, 310.8
C-N: C[CH]CC=O + C[N]C, 324.7
C-N: C[N]C(C)CC=O + [CH3], 326.2
C-C: [CH3] + CN(C)[CH]CC=O, 334.5
C-C: [CH2]C(C)N(C)C + [CH]=O, 351.5
C-H: CC(C[C]=O)N(C)C + [H], 375.2
C-H: CC([CH]C=O)N(C)C + [H], 380.7
C-H: C[C](CC=O)N(C)C + [H], 381.9
C-H: [CH2]N(C)C(C)CC=O + [H], 383.7
C-H: [CH2]C(CC=O)N(C)C + [H], 426.9

**CC(CC=O)S(C)(=O)=O**

C-S: C[CH]CC=O + C[S](=O)=O, 299.6
C-S: CC(CC=O)[S](=O)=O + [CH3], 300.4
C-C: [CH2]C(C)S(C)(=O)=O + [CH]=O, 347.9
C-C: C[CH]S(C)(=O)=O + [CH2]C=O, 349.0
C-H: CC(C[C]=O)S(C)(=O)=O + [H], 377.2
C-H: CC([CH]C=O)S(C)(=O)=O + [H], 379.0
C-C: [CH3] + CS(=O)(=O)[CH]CC=O, 379.3
C-H: C[C](CC=O)S(C)(=O)=O + [H], 403.8
C-H: [CH2]C(CC=O)S(C)(=O)=O + [H], 423.9
C-H: [CH2]S(=O)(=O)C(C)CC=O + [H], 436.7